Torsional profiles (calculated, gas phase, the rest relaxed at each angle, atoms numbered as in the SMILES, hydrogens last, from a machine-learned potential, ±0.004 eV)

F[C@@H](Cl)OC(F)(F)F

| C2-O4-C5-F6 angle (degrees) | torsional energy (eV) |
| --- | --- |
| 0 | 0.076 |
| 15 | 0.062 |
| 30 | 0.037 |
| 45 | 0.017 |
| 60 | 0.000 |
| 75 | 0.007 |
| 90 | 0.037 |
| 105 | 0.066 |
| 120 | 0.076 |
| 135 | 0.062 |
| 150 | 0.037 |
| 165 | 0.016 |
| 180 | 0.000 |
| 195 | 0.008 |
| 210 | 0.039 |
| 225 | 0.068 |
| 240 | 0.076 |
| 255 | 0.060 |
| 270 | 0.035 |
| 285 | 0.016 |
| 300 | 0.000 |
| 315 | 0.007 |
| 330 | 0.037 |
| 345 | 0.066 |

C=C(C)/C=C/Cl

| C1-C2-C4-C5 angle (degrees) | torsional energy (eV) |
| --- | --- |
| 0 | 0.167 |
| 15 | 0.153 |
| 30 | 0.130 |
| 45 | 0.126 |
| 60 | 0.149 |
| 75 | 0.193 |
| 90 | 0.238 |
| 105 | 0.259 |
| 120 | 0.231 |
| 135 | 0.160 |
| 150 | 0.079 |
| 165 | 0.021 |
| 180 | 0.000 |
| 195 | 0.021 |
| 210 | 0.079 |
| 225 | 0.160 |
| 240 | 0.231 |
| 255 | 0.259 |
| 270 | 0.238 |
| 285 | 0.193 |
| 300 | 0.149 |
| 315 | 0.126 |
| 330 | 0.130 |
| 345 | 0.153 |